**Conformers, calculated (gas phase, atoms numbered as in the SMILES, hydrogens last, ±0.1 kcal/mol)**

**CC(=O)O[C@@H]1C[C@@H](C2CC2)OC1=O**

conformer: shape | energy above the lowest (kcal/mol)
1: C1-C2-O4-C5 -178°; C2-O4-C5-C6 -83°; C6-C7-C8-C9 156° | 0.00
2: C1-C2-O4-C5 177°; C2-O4-C5-C6 66°; C6-C7-C8-C9 -89° | 0.11
3: C1-C2-O4-C5 -178°; C2-O4-C5-C6 -83°; C6-C7-C8-C9 -93° | 0.13
4: C1-C2-O4-C5 -179°; C2-O4-C5-C6 -84°; C6-C7-C8-C9 79° | 0.50
5: C1-C2-O4-C5 177°; C2-O4-C5-C6 67°; C6-C7-C8-C9 79° | 0.52

**CC(=O)O[C@@H]1C[C@H](C2CC2)OC1=O**

1: C1-C2-O4-C5 -178°; C2-O4-C5-C6 -84°; C6-C7-C8-C9 160° | 0.00
2: C1-C2-O4-C5 -172°; C2-O4-C5-C6 -152°; C6-C7-C8-C9 160° | 0.11
3: C1-C2-O4-C5 -178°; C2-O4-C5-C6 -84°; C6-C7-C8-C9 -80° | 0.29
4: C1-C2-O4-C5 176°; C2-O4-C5-C6 69°; C6-C7-C8-C9 -75° | 0.48
5: C1-C2-O4-C5 176°; C2-O4-C5-C6 68°; C6-C7-C8-C9 160° | 0.54

**C=CCCCCC(=O)OC**

1: C1-C2-C3-C4 -118°; C2-C3-C4-C5 -178°; C3-C4-C5-C6 180°; C4-C5-C6-C7 68°; C5-C6-C7-O8 24° | 0.00
2: C1-C2-C3-C4 -122°; C2-C3-C4-C5 59°; C3-C4-C5-C6 58°; C4-C5-C6-C7 64°; C5-C6-C7-O8 20° | 0.15
3: C1-C2-C3-C4 -1°; C2-C3-C4-C5 -179°; C3-C4-C5-C6 -180°; C4-C5-C6-C7 70°; C5-C6-C7-O8 17° | 0.18
4: C1-C2-C3-C4 -122°; C2-C3-C4-C5 58°; C3-C4-C5-C6 61°; C4-C5-C6-C7 173°; C5-C6-C7-O8 -1° | 0.42
5: C1-C2-C3-C4 -120°; C2-C3-C4-C5 65°; C3-C4-C5-C6 179°; C4-C5-C6-C7 -178°; C5-C6-C7-O8 92° | 0.73

**C=C(Cl)[C@@H]1S[C@@H]2CC[C@@H](Cl)CN(C(=O)O)[C@@H]2[C@]1(O)CN**

1: C1-C2-C4-S5 -140°; C11-N12-C13-O14 -169°; N12-C13-O15-H32 -179°; C16-C17-O18-H34 1°; C16-C17-C19-N20 -54°; hydrogen bond O18-H···O14 1.93 Å | 0.00
2: C1-C2-C4-S5 -138°; C11-N12-C13-O14 -19°; N12-C13-O15-H32 -13°; C16-C17-O18-H34 -157°; C16-C17-C19-N20 155°; hydrogen bond O15-H···O18 1.63 Å; hydrogen bond O18-H···N20 1.88 Å | 1.32
3: C1-C2-C4-S5 18°; C11-N12-C13-O14 4°; N12-C13-O15-H32 180°; C16-C17-O18-H34 -81°; C16-C17-C19-N20 59°; hydrogen bond O18-H···N20 2.13 Å | 2.05
4: C1-C2-C4-S5 25°; C11-N12-C13-O14 19°; N12-C13-O15-H32 24°; C16-C17-O18-H34 -84°; C16-C17-C19-N20 64°; hydrogen bond O18-H···N20 2.09 Å | 2.92
5: C1-C2-C4-S5 19°; C11-N12-C13-O14 0°; N12-C13-O15-H32 179°; C16-C17-O18-H34 169°; C16-C17-C19-N20 53° | 5.64

**C=C(Cl)[C@@H]1S[C@@H]2CC[C@H](Cl)CN(C(=O)O)[C@@H]2[C@@]1(O)CN**

1: C1-C2-C4-S5 37°; C11-N12-C13-O14 -176°; N12-C13-O15-H32 -178°; C16-C17-O18-H34 91°; C16-C17-C19-N20 -74°; hydrogen bond O18-H···N20 2.03 Å; hydrogen bond N20-H···O14 2.11 Å | 0.00
2: C1-C2-C4-S5 31°; C11-N12-C13-O14 -175°; N12-C13-O15-H32 -178°; C16-C17-O18-H34 -162°; C16-C17-C19-N20 59° | 0.91
3: C1-C2-C4-S5 32°; C11-N12-C13-O14 1°; N12-C13-O15-H32 -179°; C16-C17-O18-H34 -155°; C16-C17-C19-N20 57° | 1.52
4: C1-C2-C4-S5 31°; C11-N12-C13-O14 13°; N12-C13-O15-H32 28°; C16-C17-O18-H34 -156°; C16-C17-C19-N20 52°; hydrogen bond O15-H···N20 1.87 Å | 3.22

**C=C(Cl)[C@@H]1S[C@@H]2CC[C@H](Cl)CN(C(=O)O)[C@@H]2[C@]1(O)CN**

1: C1-C2-C4-S5 104°; C11-N12-C13-O14 169°; N12-C13-O15-H32 -179°; C16-C17-O18-H34 -95°; C16-C17-C19-N20 76°; hydrogen bond O18-H···N20 1.92 Å; hydrogen bond N20-H···O14 2.11 Å | 0.00
2: C1-C2-C4-S5 20°; C11-N12-C13-O14 -2°; N12-C13-O15-H32 179°; C16-C17-O18-H34 -159°; C16-C17-C19-N20 164°; hydrogen bond O18-H···N20 2.03 Å | 1.35
3: C1-C2-C4-S5 14°; C11-N12-C13-O14 -165°; N12-C13-O15-H32 -178°; C16-C17-O18-H34 2°; C16-C17-C19-N20 73°; hydrogen bond O18-H···O14 1.96 Å | 2.45
4: C1-C2-C4-S5 -148°; C11-N12-C13-O14 -164°; N12-C13-O15-H32 -178°; C16-C17-O18-H34 -4°; C16-C17-C19-N20 72°; hydrogen bond O18-H···O14 1.93 Å | 2.53
5: C1-C2-C4-S5 105°; C11-N12-C13-O14 -10°; N12-C13-O15-H32 -178°; C16-C17-O18-H34 -97°; C16-C17-C19-N20 79°; hydrogen bond O18-H···N20 1.91 Å | 3.16